Bond dissociation enthalpies (computed, gas phase, 298.15 K, from a machine-learned potential, ±3 kJ/mol)

**CC(C)(C)c1ccc2cc(C(C)(C)C)oc2c1**

bond: radicals formed, bond dissociation enthalpy (kJ/mol)
C-C: C[C](C)c1cc2ccc(C(C)(C)C)cc2o1 + [CH3], 304.2
C-C: [CH3] + C[C](C)c1ccc2cc(C(C)(C)C)oc2c1, 315.9
C-C: C[C](C)C + CC(C)(C)c1cc2cc[c]cc2o1, 412.2
C-H: [CH2]C(C)(C)c1ccc2cc(C(C)(C)C)oc2c1 + [H], 427.5
C-H: [CH2]C(C)(C)c1cc2ccc(C(C)(C)C)cc2o1 + [H], 431.2
C-C: CC(C)(C)c1ccc2c[c]oc2c1 + C[C](C)C, 460.3
C-H: CC(C)(C)c1[c]cc2cc(C(C)(C)C)oc2c1 + [H], 467.6
C-H: CC(C)(C)c1c[c]c2cc(C(C)(C)C)oc2c1 + [H], 472.6
C-H: CC(C)(C)c1[c]c2oc(C(C)(C)C)cc2cc1 + [H], 475.1
C-H: CC(C)(C)c1ccc2[c]c(C(C)(C)C)oc2c1 + [H], 500.7

**CC(C)(C)c1ccc2cc(C(F)(F)F)oc2c1**

C-C: [CH3] + C[C](C)c1ccc2cc(C(F)(F)F)oc2c1, 315.5
C-C: C[C](C)C + FC(F)(F)c1cc2cc[c]cc2o1, 414.8
C-H: [CH2]C(C)(C)c1ccc2cc(C(F)(F)F)oc2c1 + [H], 427.0
C-H: CC(C)(C)c1[c]cc2cc(C(F)(F)F)oc2c1 + [H], 468.9
C-H: CC(C)(C)c1c[c]c2cc(C(F)(F)F)oc2c1 + [H], 474.8
C-H: CC(C)(C)c1[c]c2oc(C(F)(F)F)cc2cc1 + [H], 477.7
C-C: CC(C)(C)c1ccc2c[c]oc2c1 + F[C](F)F, 481.2
C-F: CC(C)(C)c1ccc2cc([C](F)F)oc2c1 + [F], 490.2
C-H: CC(C)(C)c1ccc2[c]c(C(F)(F)F)oc2c1 + [H], 506.7

**CC(C)(C)c1ccc2cc(C(N)=O)oc2c1**

C-C: [CH3] + C[C](C)c1ccc2cc(C(N)=O)oc2c1, 314.1
C-C: C[C](C)C + NC(=O)c1cc2cc[c]cc2o1, 414.1
C-N: CC(C)(C)c1ccc2cc([C]=O)oc2c1 + [NH2], 422.5
C-H: [CH2]C(C)(C)c1ccc2cc(C(N)=O)oc2c1 + [H], 429.4
C-C: CC(C)(C)c1ccc2c[c]oc2c1 + N[C]=O, 458.9
C-H: CC(C)(C)c1[c]cc2cc(C(N)=O)oc2c1 + [H], 468.5
N-H: CC(C)(C)c1ccc2cc(C([NH])=O)oc2c1 + [H], 474.3
C-H: CC(C)(C)c1c[c]c2cc(C(N)=O)oc2c1 + [H], 474.7
C-H: CC(C)(C)c1[c]c2oc(C(N)=O)cc2cc1 + [H], 476.1
C-H: CC(C)(C)c1ccc2[c]c(C(N)=O)oc2c1 + [H], 508.0